**Effects of one substituent (computed, isolated molecules, 298.15 K, ±0.02 eV)**

Bond dissociation enthalpy:

substituent: molecule | product | bond dissociation enthalpy (eV)
- trimethylsilyl: C[Si](C)(C)c1cc(B(O)O)[nH]n1 | C[Si](C)(C)c1[c]c(B(O)O)[nH]n1 + [H] | 5.139
- isopropenyl: C=C(C)c1cc(B(O)O)[nH]n1 | C=C(C)c1[c]c(B(O)O)[nH]n1 + [H] | 5.162
- H: OB(O)c1ccn[nH]1 | OB(O)c1[c]cn[nH]1 + [H] | 5.181
- acetoxy: CC(=O)Oc1cc(B(O)O)[nH]n1 | CC(=O)Oc1[c]c(B(O)O)[nH]n1 + [H] | 5.207
- carboxymethyl: O=C(O)Cc1cc(B(O)O)[nH]n1 | O=C(O)Cc1[c]c(B(O)O)[nH]n1 + [H] | 5.235
- hydroxy: OB(O)c1cc(O)n[nH]1 | OB(O)c1[c]c(O)n[nH]1 + [H] | 5.239
- bromo: OB(O)c1cc(Br)n[nH]1 | OB(O)c1[c]c(Br)n[nH]1 + [H] | 5.241

- dimethylamino: CN(C)c1cccc(CC(N)=O)c1 | CN(C)c1[c]ccc(CC(N)=O)c1 + [H] | 4.837
- dimethylphosphino: CP(C)c1cccc(CC(N)=O)c1 | CP(C)c1[c]ccc(CC(N)=O)c1 + [H] | 4.849
- aminomethyl: NCc1cccc(CC(N)=O)c1 | NCc1[c]ccc(CC(N)=O)c1 + [H] | 4.902
- H: NC(=O)Cc1ccccc1 | NC(=O)Cc1cc[c]cc1 + [H] | 4.903
- methylsulfinyl: CS(=O)c1cccc(CC(N)=O)c1 | CS(=O)c1[c]ccc(CC(N)=O)c1 + [H] | 4.907
- 2-furyl: NC(=O)Cc1cccc(-c2ccco2)c1 | NC(=O)Cc1cc[c]c(-c2ccco2)c1 + [H] | 4.907
- mercapto: NC(=O)Cc1cccc(S)c1 | NC(=O)Cc1cc[c]c(S)c1 + [H] | 4.911
- vinyl: C=Cc1cccc(CC(N)=O)c1 | C=Cc1[c]ccc(CC(N)=O)c1 + [H] | 4.913
- propynyl: CC#Cc1cccc(CC(N)=O)c1 | CC#Cc1[c]ccc(CC(N)=O)c1 + [H] | 4.950
- nitrosooxy: NC(=O)Cc1cccc(ON=O)c1 | NC(=O)Cc1cc[c]c(ON=O)c1 + [H] | 5.000
- fluoro: NC(=O)Cc1cccc(F)c1 | NC(=O)Cc1cc[c]c(F)c1 + [H] | 5.012

Hydrolysis of the C(=O)-O bond with O:

substituent: molecule | product | reaction enthalpy (eV)
- fluoro: CC(=O)CCC(=O)OC(C)CF | CC(=O)CCC(=O)O + CC(O)CF | 0.088
- 2-thienyl: CC(=O)CCC(=O)OC(C)Cc1cccs1 | CC(=O)CCC(=O)O + CC(O)Cc1cccs1 | 0.165
- H: CC(=O)CCC(=O)OC(C)C | CC(=O)CCC(=O)O + CC(C)O | 0.205
- benzyl: CC(=O)CCC(=O)OC(C)CCc1ccccc1 | CC(=O)CCC(=O)O + CC(O)CCc1ccccc1 | 0.220
- 2-oxopropyl: CC(=O)CCC(=O)OC(C)CCC(C)=O | CC(=O)CCC(=O)O + CC(=O)CCC(C)O | 0.221
- tert-butyl: CC(=O)CCC(=O)OC(C)CC(C)(C)C | CC(=O)CCC(=O)O + CC(O)CC(C)(C)C | 0.244
- hydroxymethyl: CC(=O)CCC(=O)OC(C)CCO | CC(=O)CCC(=O)O + CC(O)CCO | 0.247